# Geometry and vibrations, calculated (gas phase, Å, at the energy minimum)

## NC(=O)NS(=O)(=O)c1c(C(F)(F)F)ccc2nncnc12, C9H6F3N5O3S

Frequencies (harmonic, cm-1): 21, 37, 59, 63, 91, 113, 155, 169, 194, 207, 232, 238, 276, 298, 324, 356, 366, 384, 394, 400, 426, 482, 525, 540, 553, 565, 584, 586, 596, 622, 625, 640, 676, 700, 726, 762, 779, 832, 864, 866, 902, 928, 970, 984, 1004, 1012, 1034, 1124, 1131, 1156, 1191, 1208, 1218, 1226, 1255, 1318, 1332, 1363, 1385, 1407, 1414, 1457, 1471, 1500, 1566, 1603, 1626, 1649, 1806, 3216, 3216, 3246, 3546, 3581, 3727
Zero-point energy: 4.655 eV
Entropy at 298.15 K (vibrations below 60 cm^-1 counted as 60): 559.4 J/(mol K)
Rotational constants (GHz): 0.381, 0.299, 0.214

27
C9H6F3N5O3S
C 2.2173 1.4377 -1.0691
N 0.6297 2.4045 -2.5505
H -2.6982 -0.3752 -0.3524
N -2.2794 -0.7407 0.4948
N -1.2640 0.5359 -1.7874
O -1.2811 -2.3963 -1.0199
C -0.0287 0.4907 -1.2286
N -0.5510 2.4235 -3.0765
N -1.6505 -0.0784 2.6584
C -2.3926 0.1891 1.5639
F 1.9161 -2.7864 0.8196
S -0.9831 -1.6768 0.1643
F 3.4553 -1.4165 1.3818
C 0.9234 1.4458 -1.6231
C 2.5398 0.4750 -0.1575
C 1.6005 -0.5102 0.2506
H 2.9241 2.1892 -1.3878
H -1.8140 0.5120 3.4520
H 3.5302 0.4464 0.2649
C 0.3122 -0.5037 -0.2569
H -1.2131 -0.9762 2.7764
C -1.4538 1.4823 -2.6685
F 1.6052 -1.3907 2.4521
O -0.6318 -2.3362 1.3739
C 2.1298 -1.5461 1.2379
O -3.1188 1.1467 1.4265
H -2.4235 1.5545 -3.1390

## NC(=O)Nc1cc(F)c2c(c1C=O)CCC2, C11H11FN2O2

Frequencies (harmonic, cm-1): 43, 61, 102, 126, 143, 147, 199, 230, 240, 264, 280, 297, 337, 368, 370, 411, 477, 491, 530, 552, 588, 612, 666, 678, 730, 734, 749, 788, 818, 865, 890, 908, 914, 937, 972, 1019, 1028, 1056, 1066, 1112, 1158, 1170, 1203, 1223, 1241, 1253, 1314, 1324, 1334, 1350, 1359, 1380, 1432, 1473, 1484, 1490, 1495, 1512, 1595, 1635, 1654, 1665, 1706, 1785, 2993, 3032, 3038, 3061, 3101, 3106, 3122, 3257, 3448, 3598, 3724
Zero-point energy: 5.735 eV
Entropy at 298.15 K (vibrations below 60 cm^-1 counted as 60): 490.3 J/(mol K)
Rotational constants (GHz): 0.879, 0.376, 0.266

27
C11H11FN2O2
C -2.5154 -1.0245 0.1298
H 2.2122 0.9090 -1.5031
C -2.1625 -0.7762 -2.2826
H -3.0242 -0.5561 0.9702
H -3.7304 0.1930 -1.1673
H 1.7901 0.5747 2.1539
C -3.2545 -0.7871 -1.1993
H -1.9939 -1.7760 -2.6898
O 3.7664 1.5128 -0.1597
H 3.8046 0.9864 2.9313
C -0.3790 -0.3144 2.1942
C -1.1392 -0.4553 -0.1398
H -4.0283 -1.5284 -1.3856
H -2.4353 -2.0924 0.3509
N 2.0791 0.7161 1.1918
C 1.2874 0.5244 -1.1094
F 0.4489 0.2891 -3.2734
C 1.1028 0.3843 0.2696
C 0.2578 0.1610 -1.9543
C -0.9595 -0.3221 -1.5066
C -0.1273 -0.1217 0.7722
H -2.4011 -0.1216 -3.1185
N 4.0346 1.4916 2.0949
C 3.3288 1.2462 0.9406
O 0.3974 -0.0663 3.1087
H -1.3679 -0.7290 2.4364
H 5.0083 1.6824 1.9447

## NC(=O)Nc1ccns1, C4H5N3OS

Frequencies (harmonic, cm-1): 86, 90, 154, 295, 316, 343, 375, 444, 526, 536, 591, 609, 706, 728, 767, 778, 786, 855, 916, 1018, 1065, 1108, 1256, 1272, 1321, 1363, 1481, 1525, 1601, 1641, 1784, 3198, 3224, 3590, 3643, 3708
Zero-point energy: 2.709 eV
Entropy at 298.15 K (vibrations below 60 cm^-1 counted as 60): 375.6 J/(mol K)
Rotational constants (GHz): 3.975, 0.952, 0.769

14
C4H5N3OS
S -0.3936 -1.2106 -1.5773
C 1.0819 0.8252 -1.3165
H -0.9954 0.6051 3.0630
O -1.4328 -1.5970 0.8931
N -0.0802 0.2136 0.7602
H 0.4424 0.9045 1.2683
N -1.0639 -0.3546 2.7738
H -1.8069 -0.8738 3.2071
H 1.7463 0.7865 -3.4256
C 1.1472 0.3429 -2.6430
H 1.6143 1.6839 -0.9380
C -0.9135 -0.6454 1.4377
N 0.4207 -0.7178 -2.9242
C 0.2336 0.0374 -0.5785

## NC(=O)Nc1cncnn1, C4H5N5O

Frequencies (harmonic, cm-1): 65, 68, 192, 195, 340, 356, 393, 397, 518, 554, 575, 644, 679, 722, 766, 782, 874, 912, 973, 975, 1051, 1089, 1145, 1189, 1231, 1316, 1397, 1415, 1434, 1519, 1583, 1619, 1629, 1801, 3158, 3224, 3518, 3631, 3724
Zero-point energy: 2.954 eV
Entropy at 298.15 K (vibrations below 60 cm^-1 counted as 60): 381.7 J/(mol K)
Rotational constants (GHz): 3.947, 0.845, 0.696

15
C4H5N5O
N 0.9392 -0.2758 -0.5063
H -0.7038 2.4189 0.6425
C -0.0250 0.4288 0.0651
C 0.0871 1.8360 0.1836
H 0.1994 -2.0911 -0.3813
N 1.1445 2.4637 -0.2574
C -1.5330 -1.5458 0.5713
H 2.9763 2.1529 -1.1951
O -2.5965 -1.8339 1.0797
N 2.0242 0.3672 -0.9620
H -1.8429 0.3900 0.9896
C 2.0851 1.6734 -0.8203
N -0.6710 -2.4137 0.0136
N -1.1488 -0.1906 0.5501
H -0.9349 -3.3800 0.0270

## NC(=O)Nc1nc(Cl)nnc1O, C4H4ClN5O2

Frequencies (harmonic, cm-1): 63, 76, 115, 128, 206, 267, 308, 339, 399, 400, 422, 427, 505, 518, 598, 625, 649, 666, 689, 690, 772, 802, 850, 946, 1032, 1120, 1140, 1198, 1226, 1342, 1375, 1393, 1472, 1545, 1614, 1624, 1630, 1813, 3540, 3613, 3727, 3773
Zero-point energy: 2.829 eV
Entropy at 298.15 K (vibrations below 60 cm^-1 counted as 60): 427.2 J/(mol K)
Rotational constants (GHz): 1.180, 0.604, 0.399

16
C4H4ClN5O2
N 1.0464 0.5119 0.0936
N 2.5886 -1.2195 -0.4801
H 0.0217 2.1353 0.6100
H -0.3374 -3.3368 -0.9639
N 1.5536 -2.0746 -0.6822
C 2.2698 -0.0066 -0.1133
O -0.6981 -2.4819 -0.6980
O -3.0385 1.3269 0.5595
N -1.2531 0.0366 0.0704
C 0.3415 -1.6542 -0.5035
C 0.0447 -0.3170 -0.0984
H -1.3686 3.1453 0.9896
N -0.9722 2.2709 0.7033
Cl 3.5774 1.0763 0.1448
H -1.9425 -0.6794 -0.0981
C -1.8334 1.2668 0.4664

## NC(=O)Nc1nc(F)no1, C3H3FN4O2

Frequencies (harmonic, cm-1): 67, 82, 162, 228, 321, 353, 390, 408, 510, 537, 596, 622, 703, 709, 763, 782, 852, 925, 974, 1058, 1110, 1148, 1273, 1393, 1449, 1532, 1635, 1654, 1677, 1819, 3558, 3633, 3731
Zero-point energy: 2.272 eV
Entropy at 298.15 K (vibrations below 60 cm^-1 counted as 60): 381.1 J/(mol K)
Rotational constants (GHz): 3.707, 0.785, 0.648

13
C3H3FN4O2
H 0.8310 0.6611 1.3708
N -0.6911 1.0244 -2.6008
N 0.2141 1.0952 -0.5138
F 0.3490 2.9166 -1.9272
O -0.8967 -0.2070 -1.9239
C -0.0451 1.6979 -1.7021
H 1.0915 -0.2619 2.8382
O -0.0610 -2.3182 1.9901
C 0.0994 -1.2660 1.4169
N 0.7237 -0.1822 1.9099
C -0.3363 -0.0696 -0.7228
N -0.4092 -1.1314 0.1034
H -0.8692 -1.9589 -0.2385